Effects of one substituent, calculated (isolated molecules, 298.15 K, ±0.02 eV):

Bond dissociation enthalpy

substituent: molecule; product; bond dissociation enthalpy (eV)
isopropyl: CC(C)c1cccc(CC(F)(F)F)c1; CC(C)c1[c]c(CC(F)(F)F)ccc1 + [H]; 4.872
4-methylphenyl: Cc1ccc(-c2cccc(CC(F)(F)F)c2)cc1; Cc1ccc(-c2[c]c(CC(F)(F)F)ccc2)cc1 + [H]; 4.895
H: FC(F)(F)Cc1ccccc1; FC(F)(F)Cc1[c]cccc1 + [H]; 4.904
nitrosooxy: O=NOc1cccc(CC(F)(F)F)c1; O=NOc1[c]c(CC(F)(F)F)ccc1 + [H]; 4.961
phosphonooxy: O=P(O)(O)Oc1cccc(CC(F)(F)F)c1; O=P(O)(O)Oc1[c]c(CC(F)(F)F)ccc1 + [H]; 4.973

Proton affinity

substituent: molecule; product; proton affinity (eV)
4-pyridyl: c1cc(C2CO2)ccn1; c1cc(C2C[OH+]2)ccn1; 8.114
acetyl: CC(=O)C1CO1; CC(=O)C1C[OH+]1; 8.271
cyclobutyl: C1CC(C2CO2)C1; C1CC(C2C[OH+]2)C1; 8.424
allyl: C=CCC1CO1; C=CCC1C[OH+]1; 8.519
carboxymethyl: O=C(O)CC1CO1; O=C(O)CC1C[OH+]1; 8.750